# Acidities, calculated (isolated molecules, 298.15 K, ±0.6 kcal/mol)

## C=C(C)c1cc(-c2ccc(N)cc2)on1

ion formed,atom,deprotonation enthalpy (kcal/mol)
C=C(C)c1cc(-c2ccc([NH-])cc2)on1,N,352.5

## CCN(NC(F)(F)F)C1(CC)CC1(C#N)CC

ion formed,atom,deprotonation enthalpy (kcal/mol)
CCN([N-]C(F)(F)F)C1(CC)CC1(C#N)CC,N,343.6

## CC(C)c1ccc(CN)cc1

ion formed,atom,deprotonation enthalpy (kcal/mol)
CC(C)c1ccc(C[NH-])cc1,N,390.3